Reaction enthalpies from bond strengths, computed (gas phase, 298.15 K, bond dissociation enthalpies in kcal/mol, ±0.5 kcal/mol):

CC(=O)NCC(=O)NCN + hydrogen chloride, Cl → CC(=O)NCC(=O)Cl + NCN: ΔH 18.7 kcal/mol
  broken: C-N in CC(=O)NCC(=O)NCN 100.1, Cl-H in hydrogen chloride, Cl 103.0
  formed: C-Cl in CC(=O)NCC(=O)Cl 84.6, N-H in NCN 99.8

C=CC(OC(C)=O)c1cccs1 + hydrogen, [H][H] → C=CCOC(C)=O + thiophene, c1ccsc1: ΔH -5.9 kcal/mol
  broken: C-C in C=CC(OC(C)=O)c1cccs1 91.1, H-H in hydrogen, [H][H] 104.1
  formed: C-H in C=CCOC(C)=O 83.2, C-H in thiophene, c1ccsc1 117.9

hydroxyacetylene, C#CO + methane, C → methanol, CO + acetylene, C#C: ΔH 2.1 kcal/mol
  broken: O-C in hydroxyacetylene, C#CO 122.4, C-H in methane, C 104.7
  formed: O-C in methanol, CO 91.8, C-H in acetylene, C#C 133.2